Calculated geometry and vibrations (gas phase, Å, at the energy minimum)

CC(=N)OCCO, C4H9NO2

Vibrational wavenumbers, cm⁻¹: 66, 98, 127, 201, 264, 346, 424, 493, 579, 626, 673, 800, 846, 917, 952, 1028, 1073, 1091, 1100, 1134, 1147, 1261, 1319, 1370, 1403, 1411, 1446, 1482, 1488, 1493, 1506, 1509, 1706, 2998, 3061, 3066, 3083, 3136, 3137, 3160, 3543, 3624
Zero-point energy: 360 kJ/mol
Entropy at 298.15 K (vibrations below 60 cm^-1 counted as 60): 364.5 J/(mol K)
Rotational constants (GHz): 5.236, 1.753, 1.428

16
CC(=N)OCCO C4H9NO2
C -0.859 1.623 -1.636
C -0.343 0.447 -0.869
N 0.408 -0.489 -1.295
O -0.779 0.481 0.395
C -0.513 -0.652 1.243
C 0.933 -0.777 1.699
O 1.720 -1.621 0.896
H -0.572 2.542 -1.130
H -1.946 1.590 -1.668
H -0.466 1.629 -2.648
H 0.623 -0.352 -2.275
H -1.159 -0.472 2.098
H -0.822 -1.564 0.733
H 1.357 0.231 1.776
H 0.935 -1.210 2.700
H 1.484 -1.405 -0.020

CC(=N)OCF, C3H6FNO

Vibrational wavenumbers, cm⁻¹: 85, 121, 171, 218, 386, 497, 567, 610, 866, 946, 1004, 1074, 1100, 1132, 1154, 1171, 1270, 1383, 1423, 1462, 1482, 1494, 1544, 1715, 3061, 3082, 3136, 3152, 3162, 3534
Zero-point energy: 251 kJ/mol
Entropy at 298.15 K (vibrations below 60 cm^-1 counted as 60): 338.2 J/(mol K)
Rotational constants (GHz): 8.697, 2.103, 1.731

12
CC(=N)OCF C3H6FNO
C -0.142 -0.181 1.774
C -0.252 -0.228 0.284
N -1.057 -0.892 -0.440
O 0.669 0.574 -0.288
C 0.635 0.599 -1.696
F 1.610 1.471 -2.061
H 0.855 -0.495 2.079
H -0.286 0.841 2.120
H -0.882 -0.828 2.234
H -1.680 -1.439 0.142
H -0.328 0.963 -2.046
H 0.858 -0.385 -2.101

CC(=N)OCN(C)C, C5H12N2O

Vibrational wavenumbers, cm⁻¹: 52, 76, 124, 141, 193, 236, 240, 258, 377, 424, 452, 557, 573, 601, 859, 860, 923, 952, 1044, 1047, 1071, 1078, 1114, 1125, 1126, 1195, 1239, 1355, 1360, 1368, 1404, 1444, 1450, 1473, 1483, 1489, 1493, 1502, 1509, 1514, 1530, 1703, 2989, 2992, 3056, 3077, 3082, 3082, 3123, 3125, 3131, 3138, 3154, 3528
Zero-point energy: 463 kJ/mol
Entropy at 298.15 K (vibrations below 60 cm^-1 counted as 60): 402.3 J/(mol K)
Rotational constants (GHz): 4.070, 1.079, 1.038

20
CC(=N)OCN(C)C C5H12N2O
C -1.007 2.020 1.837
C -0.506 1.753 0.450
N -0.363 2.580 -0.506
O -0.205 0.455 0.293
C 0.281 0.074 -1.028
N 0.596 -1.303 -1.052
C 1.702 -1.659 -0.180
C -0.554 -2.166 -0.851
H -1.937 1.478 2.000
H -1.179 3.082 1.986
H -0.284 1.663 2.568
H -0.639 3.506 -0.202
H -0.502 0.304 -1.748
H 1.161 0.675 -1.245
H 2.546 -1.001 -0.379
H 2.007 -2.683 -0.391
H 1.444 -1.586 0.883
H -0.942 -2.123 0.173
H -1.349 -1.875 -1.536
H -0.270 -3.194 -1.071

CC(=N)OCO, C3H7NO2

Vibrational wavenumbers, cm⁻¹: 105, 135, 189, 306, 390, 507, 575, 629, 694, 852, 864, 984, 1058, 1074, 1077, 1123, 1148, 1314, 1378, 1416, 1452, 1474, 1482, 1493, 1518, 1702, 3060, 3062, 3137, 3158, 3169, 3542, 3737
Zero-point energy: 286 kJ/mol
Entropy at 298.15 K (vibrations below 60 cm^-1 counted as 60): 332.3 J/(mol K)
Rotational constants (GHz): 7.732, 2.548, 2.116

13
CC(=N)OCO C3H7NO2
C -0.673 -0.464 -1.773
C -0.314 0.056 -0.418
N -0.961 0.883 0.303
O 0.841 -0.475 0.014
C 1.308 0.038 1.272
O 0.492 -0.312 2.326
H 0.116 -0.220 -2.481
H -0.759 -1.548 -1.734
H -1.612 -0.038 -2.113
H -1.794 1.195 -0.180
H 1.399 1.119 1.166
H 2.274 -0.432 1.418
H -0.317 0.200 2.199

CC(=N)OCOC(C)=O, C5H9NO3

Vibrational wavenumbers, cm⁻¹: 50, 57, 64, 84, 136, 146, 229, 349, 364, 464, 516, 574, 602, 630, 701, 845, 859, 874, 1004, 1008, 1066, 1073, 1074, 1086, 1120, 1196, 1264, 1351, 1369, 1409, 1423, 1466, 1480, 1482, 1487, 1490, 1497, 1727, 1817, 3058, 3067, 3126, 3134, 3142, 3159, 3183, 3201, 3537
Zero-point energy: 383 kJ/mol
Entropy at 298.15 K (vibrations below 60 cm^-1 counted as 60): 421.9 J/(mol K)
Rotational constants (GHz): 3.340, 0.876, 0.837

18
CC(=N)OCOC(C)=O C5H9NO3
C -0.392 -0.958 2.736
C -0.661 0.067 1.681
N -0.625 1.329 1.766
O -0.984 -0.551 0.513
C -1.239 0.282 -0.590
O -0.028 0.696 -1.193
C 0.532 -0.192 -2.055
C 1.835 0.336 -2.570
O 0.032 -1.243 -2.348
H -1.277 -1.574 2.880
H 0.415 -1.613 2.413
H -0.123 -0.482 3.674
H -0.380 1.606 2.710
H -1.737 1.192 -0.277
H -1.816 -0.317 -1.284
H 2.516 0.489 -1.736
H 1.677 1.302 -3.046
H 2.257 -0.369 -3.276

CC(=O)CC(=N)OCC=O, C6H9NO3

Vibrational wavenumbers, cm⁻¹: 39, 46, 98, 110, 137, 155, 171, 280, 326, 375, 413, 468, 518, 598, 688, 740, 793, 807, 853, 862, 888, 919, 1033, 1041, 1082, 1113, 1156, 1193, 1250, 1301, 1308, 1382, 1406, 1409, 1415, 1457, 1463, 1476, 1491, 1713, 1782, 1801, 2936, 3040, 3058, 3065, 3112, 3112, 3132, 3167, 3542
Zero-point energy: 393 kJ/mol
Entropy at 298.15 K (vibrations below 60 cm^-1 counted as 60): 430.4 J/(mol K)
Rotational constants (GHz): 2.141, 0.908, 0.804

19
CC(=O)CC(=N)OCC=O C6H9NO3
C -1.461 1.737 -0.042
C -1.058 1.283 1.331
O -1.815 1.277 2.273
C 0.397 0.855 1.517
C 0.891 -0.063 0.439
N 1.829 0.106 -0.395
O 0.171 -1.209 0.446
C 0.529 -2.152 -0.541
C 0.038 -1.784 -1.918
O -0.689 -0.857 -2.159
H -2.470 2.135 -0.013
H -1.406 0.897 -0.736
H -0.767 2.496 -0.406
H 1.015 1.754 1.527
H 0.472 0.364 2.485
H 2.268 1.009 -0.259
H 0.060 -3.092 -0.251
H 1.611 -2.290 -0.583
H 0.386 -2.465 -2.715